Tautomers, calculated (isolated molecules, 298.15 K, ±0.7 kcal/mol):

{"tautomer_a": "O=C1CC=CC=C1SC1CCCCC1O", "tautomer_b": "Oc1ccccc1SC1CCCCC1O", "delta_h_a_to_b_kcal_per_mol": -20.6, "delta_g_a_to_b_kcal_per_mol": -19.9}